Acidities (computed, gas phase, 298.15 K, from a machine-learned potential, ±0.02 eV):

**CC#CCN(C)C(=O)CCC(=O)O**

ion formed,atom,deprotonation enthalpy (eV)
CC#CCN(C)C(=O)CCC(=O)[O-],O,14.731
CC#CCN(C)C(=O)[CH-]CC(=O)O,C,15.238
CC#CCN(C)C(=O)C[CH-]C(=O)O,C,15.966

**C#CC=COC(C#N)C=C**

ion formed,atom,deprotonation enthalpy (eV)
C#CC=CO[C-](C#N)C=C,C,14.951
[C-]#CC=COC(C#N)C=C,C,15.714

**OB(O)C=C(O)CC1CCC1**

ion formed,atom,deprotonation enthalpy (eV)
[O-]C(=CB(O)O)CC1CCC1,O,14.690
[O-]B(O)C=C(O)CC1CCC1,O,15.311

**CC(=O)NCCCCCC=O**

ion formed,atom,deprotonation enthalpy (eV)
CC(=O)NCCCC[CH-]C=O,C,14.990
CC(=O)[N-]CCCCCC=O,N,15.331
[CH2-]C(=O)NCCCCCC=O,C,16.040

**N#CCC=CC(=O)CCN**

ion formed,atom,deprotonation enthalpy (eV)
N#C[CH-]C=CC(=O)CCN,C,14.378
N#CCC=CC(=O)[CH-]CN,C,15.170
N#CCC=CC(=O)CC[NH-],N,16.528